**Computed bond dissociation enthalpies (isolated molecules, 298.15 K, from a machine-learned potential, ±0.02 eV)**

**COCCc1cccc(OC(C)=O)c1**

bond: radicals formed, bond dissociation enthalpy (eV)
- C-O: [CH3] + CC(=O)Oc1cccc(CC[O])c1, 3.632
- C-O: C[O] + [CH2]Cc1cccc(OC(C)=O)c1, 3.752
- C-C: [CH2]OC + [CH2]c1cccc(OC(C)=O)c1, 3.256
- C-C: [CH2]COC + CC(=O)Oc1c[c]ccc1, 4.517
- C-O: COCCc1c[c]ccc1 + CC([O])=O, 4.342
- C-O: COCCc1cccc([O])c1 + C[C]=O, 3.287
- C-C: COCCc1cccc(O[C]=O)c1 + [CH3], 4.030
- C-H: [CH2]OCCc1cccc(OC(C)=O)c1 + [H], 4.178
- C-H: CO[CH]Cc1cccc(OC(C)=O)c1 + [H], 4.115
- C-H: COC[CH]c1cccc(OC(C)=O)c1 + [H], 3.880
- C-H: COCCc1[c]ccc(OC(C)=O)c1 + [H], 4.916
- C-H: COCCc1c[c]cc(OC(C)=O)c1 + [H], 4.895
- C-H: COCCc1cc[c]c(OC(C)=O)c1 + [H], 4.984
- C-H: [CH2]C(=O)Oc1cccc(CCOC)c1 + [H], 4.271
- C-H: COCCc1[c]c(OC(C)=O)ccc1 + [H], 4.922

**COCCc1cccc(OC)c1**

- C-O: [CH3] + COc1cccc(CC[O])c1, 3.630
- C-O: C[O] + [CH2]Cc1cccc(OC)c1, 3.744
- C-C: [CH2]OC + [CH2]c1cccc(OC)c1, 3.235
- C-C: [CH2]COC + COc1c[c]ccc1, 4.484
- C-O: COCCc1c[c]ccc1 + C[O], 4.410
- C-O: COCCc1cccc([O])c1 + [CH3], 2.793
- C-H: [CH2]OCCc1cccc(OC)c1 + [H], 4.173
- C-H: CO[CH]Cc1cccc(OC)c1 + [H], 4.120
- C-H: COC[CH]c1cccc(OC)c1 + [H], 3.851
- C-H: COCCc1[c]ccc(OC)c1 + [H], 4.918
- C-H: COCCc1c[c]cc(OC)c1 + [H], 4.872
- C-H: COCCc1cc[c]c(OC)c1 + [H], 4.891
- C-H: [CH2]Oc1cccc(CCOC)c1 + [H], 4.227
- C-H: COCCc1[c]c(OC)ccc1 + [H], 4.885

**COCCc1cccc(S(C)(=O)=O)c1**

- C-O: [CH3] + CS(=O)(=O)c1cccc(CC[O])c1, 3.651
- C-O: C[O] + [CH2]Cc1cccc(S(C)(=O)=O)c1, 3.761
- C-C: [CH2]OC + [CH2]c1cccc(S(C)(=O)=O)c1, 3.272
- C-C: [CH2]COC + CS(=O)(=O)c1c[c]ccc1, 4.543
- C-S: COCCc1c[c]ccc1 + C[S](=O)=O, 3.620
- C-S: COCCc1cccc([S](=O)=O)c1 + [CH3], 3.104
- C-H: [CH2]OCCc1cccc(S(C)(=O)=O)c1 + [H], 4.188
- C-H: CO[CH]Cc1cccc(S(C)(=O)=O)c1 + [H], 4.131
- C-H: COC[CH]c1cccc(S(C)(=O)=O)c1 + [H], 3.908
- C-H: COCCc1[c]ccc(S(C)(=O)=O)c1 + [H], 4.890
- C-H: COCCc1c[c]cc(S(C)(=O)=O)c1 + [H], 4.898
- C-H: COCCc1cc[c]c(S(C)(=O)=O)c1 + [H], 4.967
- C-H: [CH2]S(=O)(=O)c1cccc(CCOC)c1 + [H], 4.519
- C-H: COCCc1[c]c(S(C)(=O)=O)ccc1 + [H], 4.947

**COCCc1cccc(S)c1**

- C-O: [CH3] + [O]CCc1cccc(S)c1, 3.631
- C-O: C[O] + [CH2]Cc1cccc(S)c1, 3.747
- C-C: [CH2]OC + [CH2]c1cccc(S)c1, 3.245
- C-C: [CH2]COC + Sc1c[c]ccc1, 4.496
- C-S: COCCc1c[c]ccc1 + [SH], 3.802
- C-H: [CH2]OCCc1cccc(S)c1 + [H], 4.177
- C-H: CO[CH]Cc1cccc(S)c1 + [H], 4.119
- C-H: COC[CH]c1cccc(S)c1 + [H], 3.873
- C-H: COCCc1[c]ccc(S)c1 + [H], 4.905
- C-H: COCCc1c[c]cc(S)c1 + [H], 4.881
- C-H: COCCc1cc[c]c(S)c1 + [H], 4.904
- S-H: COCCc1cccc([S])c1 + [H], 3.471
- C-H: COCCc1[c]c(S)ccc1 + [H], 4.890